## Conformers of CN(C)/C(O)=C/C(=O)Cc1ccc(C#N)cc1, computed (gas phase, atoms numbered as in the SMILES, hydrogens last, machine-learned potential, ±0.4 kJ/mol)

conformer	shape	relative energy (kJ/mol)
1	C1-N2-C4-O5 179°; N2-C4-O5-H24 -180°; C4-C6-C7-O8 0°; C6-C7-C9-C10 -1°; C7-C9-C10-C11 89°; hydrogen bond O5-H···O8 1.46 Å	0.00
2	C1-N2-C4-O5 177°; N2-C4-O5-H24 179°; C4-C6-C7-O8 1°; C6-C7-C9-C10 97°; C7-C9-C10-C11 -118°; hydrogen bond O5-H···O8 1.48 Å	0.78
3	C1-N2-C4-O5 179°; N2-C4-O5-H24 180°; C4-C6-C7-O8 1°; C6-C7-C9-C10 106°; C7-C9-C10-C11 69°; hydrogen bond O5-H···O8 1.48 Å	0.79
4	C1-N2-C4-O5 7°; N2-C4-O5-H24 179°; C4-C6-C7-O8 0°; C6-C7-C9-C10 60°; C7-C9-C10-C11 -115°; hydrogen bond O5-H···O8 1.51 Å	3.11